Enthalpies of homolysis, computed (gas phase, 298.15 K, some bonds left out, ±2 kJ/mol):

**COC(=O)CCCCOC(C)=O**

{"bond": "C-O", "radicals_formed": "methoxy radical, C[O] + CC(=O)OCCCC[C]=O", "enthalpy_of_homolysis_kj_per_mol": 422.2}
{"bond": "C-O", "radicals_formed": "COC(=O)CCCC[O] + acetyl radical, C[C]=O", "enthalpy_of_homolysis_kj_per_mol": 418.6}
{"bond": "C-H", "radicals_formed": "COC(=O)CC[CH]COC(C)=O + hydrogen atom, [H]", "enthalpy_of_homolysis_kj_per_mol": 417.5}
{"bond": "C-H", "radicals_formed": "COC(=O)C[CH]CCOC(C)=O + hydrogen atom, [H]", "enthalpy_of_homolysis_kj_per_mol": 416.5}
{"bond": "C-H", "radicals_formed": "[CH2]OC(=O)CCCCOC(C)=O + hydrogen atom, [H]", "enthalpy_of_homolysis_kj_per_mol": 415.7}
{"bond": "C-H", "radicals_formed": "[CH2]C(=O)OCCCCC(=O)OC + hydrogen atom, [H]", "enthalpy_of_homolysis_kj_per_mol": 411.9}
{"bond": "C-H", "radicals_formed": "COC(=O)CCC[CH]OC(C)=O + hydrogen atom, [H]", "enthalpy_of_homolysis_kj_per_mol": 409.1}
{"bond": "C-H", "radicals_formed": "COC(=O)[CH]CCCOC(C)=O + hydrogen atom, [H]", "enthalpy_of_homolysis_kj_per_mol": 395.8}
{"bond": "C-C", "radicals_formed": "CO[C]=O + [CH2]CCCOC(C)=O", "enthalpy_of_homolysis_kj_per_mol": 395.5}
{"bond": "C-C", "radicals_formed": "COC(=O)CCCCO[C]=O + methyl radical, [CH3]", "enthalpy_of_homolysis_kj_per_mol": 393.9}
{"bond": "C-C", "radicals_formed": "[CH2]CC(=O)OC + [CH2]COC(C)=O", "enthalpy_of_homolysis_kj_per_mol": 381.0}
{"bond": "C-C", "radicals_formed": "[CH2]CCC(=O)OC + [CH2]OC(C)=O", "enthalpy_of_homolysis_kj_per_mol": 378.1}
{"bond": "C-O", "radicals_formed": "[CH2]CCCC(=O)OC + CC([O])=O", "enthalpy_of_homolysis_kj_per_mol": 375.5}
{"bond": "C-O", "radicals_formed": "methyl radical, [CH3] + CC(=O)OCCCCC([O])=O", "enthalpy_of_homolysis_kj_per_mol": 364.9}
{"bond": "C-C", "radicals_formed": "[CH2]C(=O)OC + [CH2]CCOC(C)=O", "enthalpy_of_homolysis_kj_per_mol": 363.2}

**COC(=O)CCCCON=O**

{"bond": "C-O", "radicals_formed": "methoxy radical, C[O] + O=[C]CCCCON=O", "enthalpy_of_homolysis_kj_per_mol": 419.5}
{"bond": "C-H", "radicals_formed": "COC(=O)C[CH]CCON=O + hydrogen atom, [H]", "enthalpy_of_homolysis_kj_per_mol": 417.4}
{"bond": "C-H", "radicals_formed": "[CH2]OC(=O)CCCCON=O + hydrogen atom, [H]", "enthalpy_of_homolysis_kj_per_mol": 416.5}
{"bond": "C-H", "radicals_formed": "COC(=O)CC[CH]CON=O + hydrogen atom, [H]", "enthalpy_of_homolysis_kj_per_mol": 416.0}
{"bond": "C-H", "radicals_formed": "COC(=O)CCC[CH]ON=O + hydrogen atom, [H]", "enthalpy_of_homolysis_kj_per_mol": 402.5}
{"bond": "C-H", "radicals_formed": "COC(=O)[CH]CCCON=O + hydrogen atom, [H]", "enthalpy_of_homolysis_kj_per_mol": 395.8}
{"bond": "C-C", "radicals_formed": "CO[C]=O + [CH2]CCCON=O", "enthalpy_of_homolysis_kj_per_mol": 393.4}
{"bond": "C-C", "radicals_formed": "[CH2]CC(=O)OC + [CH2]CON=O", "enthalpy_of_homolysis_kj_per_mol": 378.4}
{"bond": "C-C", "radicals_formed": "[CH2]CCC(=O)OC + [CH2]ON=O", "enthalpy_of_homolysis_kj_per_mol": 369.3}
{"bond": "C-O", "radicals_formed": "methyl radical, [CH3] + [O]C(=O)CCCCON=O", "enthalpy_of_homolysis_kj_per_mol": 366.5}
{"bond": "C-C", "radicals_formed": "[CH2]C(=O)OC + [CH2]CCON=O", "enthalpy_of_homolysis_kj_per_mol": 360.8}
{"bond": "C-O", "radicals_formed": "[CH2]CCCC(=O)OC + [O]N=O", "enthalpy_of_homolysis_kj_per_mol": 252.1}
{"bond": "N-O", "radicals_formed": "COC(=O)CCCC[O] + [N]=O", "enthalpy_of_homolysis_kj_per_mol": 172.2}

**COC(=O)CCCCP(=O)(O)O**

{"bond": "O-P", "radicals_formed": "COC(=O)CCCC[P](=O)O + hydroxyl radical, [OH]", "enthalpy_of_homolysis_kj_per_mol": 505.7}
{"bond": "O-H", "radicals_formed": "COC(=O)CCCCP([O])(=O)O + hydrogen atom, [H]", "enthalpy_of_homolysis_kj_per_mol": 479.0}
{"bond": "C-H", "radicals_formed": "[CH2]OC(=O)CCCCP(=O)(O)O + hydrogen atom, [H]", "enthalpy_of_homolysis_kj_per_mol": 416.7}
{"bond": "C-H", "radicals_formed": "COC(=O)CCC[CH]P(=O)(O)O + hydrogen atom, [H]", "enthalpy_of_homolysis_kj_per_mol": 400.2}
{"bond": "C-H", "radicals_formed": "COC(=O)C[CH]CCP(=O)(O)O + hydrogen atom, [H]", "enthalpy_of_homolysis_kj_per_mol": 394.4}
{"bond": "C-C", "radicals_formed": "CO[C]=O + [CH2]CCCP(=O)(O)O", "enthalpy_of_homolysis_kj_per_mol": 393.0}
{"bond": "C-H", "radicals_formed": "COC(=O)CC[CH]CP(=O)(O)O + hydrogen atom, [H]", "enthalpy_of_homolysis_kj_per_mol": 388.1}
{"bond": "C-P", "radicals_formed": "[CH2]CCCC(=O)OC + O=[P](O)O", "enthalpy_of_homolysis_kj_per_mol": 386.5}
{"bond": "C-C", "radicals_formed": "[CH2]CCC(=O)OC + [CH2]P(=O)(O)O", "enthalpy_of_homolysis_kj_per_mol": 378.0}
{"bond": "C-H", "radicals_formed": "COC(=O)[CH]CCCP(=O)(O)O + hydrogen atom, [H]", "enthalpy_of_homolysis_kj_per_mol": 376.4}
{"bond": "C-C", "radicals_formed": "[CH2]CC(=O)OC + [CH2]CP(=O)(O)O", "enthalpy_of_homolysis_kj_per_mol": 373.0}
{"bond": "C-O", "radicals_formed": "methyl radical, [CH3] + [O]C(=O)CCCCP(=O)(O)O", "enthalpy_of_homolysis_kj_per_mol": 368.5}
{"bond": "C-C", "radicals_formed": "[CH2]C(=O)OC + [CH2]CCP(=O)(O)O", "enthalpy_of_homolysis_kj_per_mol": 362.0}

**COC(=O)CCCCS(C)(=O)=O**

{"bond": "C-H", "radicals_formed": "[CH2]S(=O)(=O)CCCCC(=O)OC + hydrogen atom, [H]", "enthalpy_of_homolysis_kj_per_mol": 437.7}
{"bond": "C-O", "radicals_formed": "methoxy radical, C[O] + CS(=O)(=O)CCCC[C]=O", "enthalpy_of_homolysis_kj_per_mol": 423.1}
{"bond": "C-H", "radicals_formed": "COC(=O)CCC[CH]S(C)(=O)=O + hydrogen atom, [H]", "enthalpy_of_homolysis_kj_per_mol": 419.1}
{"bond": "C-H", "radicals_formed": "[CH2]OC(=O)CCCCS(C)(=O)=O + hydrogen atom, [H]", "enthalpy_of_homolysis_kj_per_mol": 416.2}
{"bond": "C-H", "radicals_formed": "COC(=O)C[CH]CCS(C)(=O)=O + hydrogen atom, [H]", "enthalpy_of_homolysis_kj_per_mol": 409.7}
{"bond": "C-H", "radicals_formed": "COC(=O)CC[CH]CS(C)(=O)=O + hydrogen atom, [H]", "enthalpy_of_homolysis_kj_per_mol": 405.5}
{"bond": "C-C", "radicals_formed": "CO[C]=O + [CH2]CCCS(C)(=O)=O", "enthalpy_of_homolysis_kj_per_mol": 396.4}
{"bond": "C-H", "radicals_formed": "COC(=O)[CH]CCCS(C)(=O)=O + hydrogen atom, [H]", "enthalpy_of_homolysis_kj_per_mol": 394.6}
{"bond": "C-C", "radicals_formed": "[CH2]CCC(=O)OC + [CH2]S(C)(=O)=O", "enthalpy_of_homolysis_kj_per_mol": 391.8}
{"bond": "C-C", "radicals_formed": "[CH2]CC(=O)OC + [CH2]CS(C)(=O)=O", "enthalpy_of_homolysis_kj_per_mol": 373.7}
{"bond": "C-O", "radicals_formed": "methyl radical, [CH3] + CS(=O)(=O)CCCCC([O])=O", "enthalpy_of_homolysis_kj_per_mol": 367.1}
{"bond": "C-C", "radicals_formed": "[CH2]C(=O)OC + [CH2]CCS(C)(=O)=O", "enthalpy_of_homolysis_kj_per_mol": 363.9}
{"bond": "C-S", "radicals_formed": "[CH2]CCCC(=O)OC + C[S](=O)=O", "enthalpy_of_homolysis_kj_per_mol": 304.7}
{"bond": "C-S", "radicals_formed": "COC(=O)CCCC[S](=O)=O + methyl radical, [CH3]", "enthalpy_of_homolysis_kj_per_mol": 302.9}

**COC(=O)CCCCSC**

{"bond": "C-O", "radicals_formed": "methoxy radical, C[O] + CSCCCC[C]=O", "enthalpy_of_homolysis_kj_per_mol": 421.2}
{"bond": "C-H", "radicals_formed": "COC(=O)C[CH]CCSC + hydrogen atom, [H]", "enthalpy_of_homolysis_kj_per_mol": 417.9}
{"bond": "C-H", "radicals_formed": "[CH2]OC(=O)CCCCSC + hydrogen atom, [H]", "enthalpy_of_homolysis_kj_per_mol": 415.8}
{"bond": "C-H", "radicals_formed": "COC(=O)CC[CH]CSC + hydrogen atom, [H]", "enthalpy_of_homolysis_kj_per_mol": 408.9}
{"bond": "C-C", "radicals_formed": "CO[C]=O + [CH2]CCCSC", "enthalpy_of_homolysis_kj_per_mol": 396.9}
{"bond": "C-H", "radicals_formed": "[CH2]SCCCCC(=O)OC + hydrogen atom, [H]", "enthalpy_of_homolysis_kj_per_mol": 396.2}
{"bond": "C-H", "radicals_formed": "COC(=O)[CH]CCCSC + hydrogen atom, [H]", "enthalpy_of_homolysis_kj_per_mol": 392.8}
{"bond": "C-H", "radicals_formed": "COC(=O)CCC[CH]SC + hydrogen atom, [H]", "enthalpy_of_homolysis_kj_per_mol": 392.2}
{"bond": "C-C", "radicals_formed": "[CH2]CC(=O)OC + [CH2]CSC", "enthalpy_of_homolysis_kj_per_mol": 373.3}
{"bond": "C-O", "radicals_formed": "methyl radical, [CH3] + CSCCCCC([O])=O", "enthalpy_of_homolysis_kj_per_mol": 367.3}
{"bond": "C-C", "radicals_formed": "[CH2]C(=O)OC + [CH2]CCSC", "enthalpy_of_homolysis_kj_per_mol": 363.2}
{"bond": "C-C", "radicals_formed": "[CH2]CCC(=O)OC + [CH2]SC", "enthalpy_of_homolysis_kj_per_mol": 345.9}
{"bond": "C-S", "radicals_formed": "COC(=O)CCCC[S] + methyl radical, [CH3]", "enthalpy_of_homolysis_kj_per_mol": 308.2}
{"bond": "C-S", "radicals_formed": "[CH2]CCCC(=O)OC + C[S]", "enthalpy_of_homolysis_kj_per_mol": 307.6}

**COC(=O)CCCC[N+](=O)[O-]**

{"bond": "C-O", "radicals_formed": "methoxy radical, C[O] + O=[C]CCCC[N+](=O)[O-]", "enthalpy_of_homolysis_kj_per_mol": 422.6}
{"bond": "C-H", "radicals_formed": "COC(=O)C[CH]CC[N+](=O)[O-] + hydrogen atom, [H]", "enthalpy_of_homolysis_kj_per_mol": 417.4}
{"bond": "C-H", "radicals_formed": "COC(=O)CC[CH]C[N+](=O)[O-] + hydrogen atom, [H]", "enthalpy_of_homolysis_kj_per_mol": 416.8}
{"bond": "C-H", "radicals_formed": "[CH2]OC(=O)CCCC[N+](=O)[O-] + hydrogen atom, [H]", "enthalpy_of_homolysis_kj_per_mol": 416.5}
{"bond": "C-H", "radicals_formed": "COC(=O)CCC[CH][N+](=O)[O-] + hydrogen atom, [H]", "enthalpy_of_homolysis_kj_per_mol": 404.0}
{"bond": "C-H", "radicals_formed": "COC(=O)[CH]CCC[N+](=O)[O-] + hydrogen atom, [H]", "enthalpy_of_homolysis_kj_per_mol": 396.6}
{"bond": "C-C", "radicals_formed": "CO[C]=O + [CH2]CCC[N+](=O)[O-]", "enthalpy_of_homolysis_kj_per_mol": 395.4}
{"bond": "C-C", "radicals_formed": "[CH2]CCC(=O)OC + [CH2][N+](=O)[O-]", "enthalpy_of_homolysis_kj_per_mol": 384.1}
{"bond": "C-C", "radicals_formed": "[CH2]CC(=O)OC + [CH2]C[N+](=O)[O-]", "enthalpy_of_homolysis_kj_per_mol": 383.5}
{"bond": "C-O", "radicals_formed": "methyl radical, [CH3] + [O]C(=O)CCCC[N+](=O)[O-]", "enthalpy_of_homolysis_kj_per_mol": 370.4}
{"bond": "C-C", "radicals_formed": "[CH2]C(=O)OC + [CH2]CC[N+](=O)[O-]", "enthalpy_of_homolysis_kj_per_mol": 364.3}
{"bond": "C-N", "radicals_formed": "[CH2]CCCC(=O)OC + O=[N+][O-]", "enthalpy_of_homolysis_kj_per_mol": 262.9}

**COCCCCC(=O)N=[N+]=[N-]**

{"bond": "C-H", "radicals_formed": "COC[CH]CCC(=O)N=[N+]=[N-] + hydrogen atom, [H]", "enthalpy_of_homolysis_kj_per_mol": 419.6}
{"bond": "C-H", "radicals_formed": "COCC[CH]CC(=O)N=[N+]=[N-] + hydrogen atom, [H]", "enthalpy_of_homolysis_kj_per_mol": 416.3}
{"bond": "C-H", "radicals_formed": "[CH2]OCCCCC(=O)N=[N+]=[N-] + hydrogen atom, [H]", "enthalpy_of_homolysis_kj_per_mol": 408.2}
{"bond": "C-H", "radicals_formed": "CO[CH]CCCC(=O)N=[N+]=[N-] + hydrogen atom, [H]", "enthalpy_of_homolysis_kj_per_mol": 402.5}
{"bond": "C-H", "radicals_formed": "COCCC[CH]C(=O)N=[N+]=[N-] + hydrogen atom, [H]", "enthalpy_of_homolysis_kj_per_mol": 388.3}
{"bond": "C-C", "radicals_formed": "[CH2]CCCOC + [N-]=[N+]=N[C]=O", "enthalpy_of_homolysis_kj_per_mol": 385.7}
{"bond": "C-C", "radicals_formed": "[CH2]COC + [CH2]CC(=O)N=[N+]=[N-]", "enthalpy_of_homolysis_kj_per_mol": 384.6}
{"bond": "C-C", "radicals_formed": "[CH2]OC + [CH2]CCC(=O)N=[N+]=[N-]", "enthalpy_of_homolysis_kj_per_mol": 371.1}
{"bond": "C-O", "radicals_formed": "methoxy radical, C[O] + [CH2]CCCC(=O)N=[N+]=[N-]", "enthalpy_of_homolysis_kj_per_mol": 367.4}
{"bond": "C-C", "radicals_formed": "[CH2]CCOC + [CH2]C(=O)N=[N+]=[N-]", "enthalpy_of_homolysis_kj_per_mol": 364.6}
{"bond": "C-O", "radicals_formed": "methyl radical, [CH3] + [N-]=[N+]=NC(=O)CCCC[O]", "enthalpy_of_homolysis_kj_per_mol": 356.2}
{"bond": "C-N", "radicals_formed": "COCCCC[C]=O + [N]=[N+]=[N-]", "enthalpy_of_homolysis_kj_per_mol": 333.7}

**COCCCCC(N)=O**

{"bond": "N-H", "radicals_formed": "COCCCCC([NH])=O + hydrogen atom, [H]", "enthalpy_of_homolysis_kj_per_mol": 462.6}
{"bond": "C-H", "radicals_formed": "COC[CH]CCC(N)=O + hydrogen atom, [H]", "enthalpy_of_homolysis_kj_per_mol": 414.6}
{"bond": "C-N", "radicals_formed": "COCCCC[C]=O + amino radical, [NH2]", "enthalpy_of_homolysis_kj_per_mol": 411.3}
{"bond": "C-H", "radicals_formed": "COCC[CH]CC(N)=O + hydrogen atom, [H]", "enthalpy_of_homolysis_kj_per_mol": 405.4}
{"bond": "C-H", "radicals_formed": "[CH2]OCCCCC(N)=O + hydrogen atom, [H]", "enthalpy_of_homolysis_kj_per_mol": 400.1}
{"bond": "C-H", "radicals_formed": "CO[CH]CCCC(N)=O + hydrogen atom, [H]", "enthalpy_of_homolysis_kj_per_mol": 394.2}
{"bond": "C-H", "radicals_formed": "COCCC[CH]C(N)=O + hydrogen atom, [H]", "enthalpy_of_homolysis_kj_per_mol": 393.5}
{"bond": "C-C", "radicals_formed": "[CH2]COC + [CH2]CC(N)=O", "enthalpy_of_homolysis_kj_per_mol": 379.0}
{"bond": "C-C", "radicals_formed": "[CH2]CCCOC + N[C]=O", "enthalpy_of_homolysis_kj_per_mol": 367.3}
{"bond": "C-C", "radicals_formed": "[CH2]OC + [CH2]CCC(N)=O", "enthalpy_of_homolysis_kj_per_mol": 364.7}
{"bond": "C-C", "radicals_formed": "[CH2]CCOC + [CH2]C(N)=O", "enthalpy_of_homolysis_kj_per_mol": 363.3}
{"bond": "C-O", "radicals_formed": "methoxy radical, C[O] + [CH2]CCCC(N)=O", "enthalpy_of_homolysis_kj_per_mol": 361.5}
{"bond": "C-O", "radicals_formed": "methyl radical, [CH3] + NC(=O)CCCC[O]", "enthalpy_of_homolysis_kj_per_mol": 349.4}